Deprotonation enthalpies (calculated, isolated molecules, 298.15 K, ±0.019 eV):

**O=CC=CCS**

ion formed: atom, deprotonation enthalpy (eV)
- O=CC=CC[S-]: S, 14.784

**OC=CCS**

- OC=CC[S-]: S, 14.845
- [O-]C=CCS: O, 15.070

**SC=CCS**

- [S-]C=CCS: S, 14.559

**SCC=CC1CO1**

- [S-]CC=CC1CO1: S, 15.177

**SCC=Cc1ccc(Cl)cc1**

- [S-]CC=Cc1ccc(Cl)cc1: S, 14.969

**C#CC=CC[SiH3]**

- [C-]#CC=CC[SiH3]: C, 16.104

**C#CCC=CC[SiH3]**

- [C-]#CCC=CC[SiH3]: C, 16.381

**CC(=O)CC=CC[SiH3]**

- CC(=O)[CH-]C=CC[SiH3]: C, 15.184
- [CH2-]C(=O)CC=CC[SiH3]: C, 15.805